Calculated positions (Å), relaxed molecules. Atoms in no particular order

{"atoms": ["C", "H", "C", "C", "H", "C", "H", "H", "C", "N", "H", "N", "C", "C", "H", "H", "C", "H", "H", "H", "C", "C", "C", "H", "O", "N", "H", "O", "H"],
 "positions": [[-0.774, -0.605, 0.386], [0.989, 3.934, -3.471], [-1.483, -1.819, -0.201], [-0.235, 0.35, -0.637], [0.674, 0.58, 2.425], [0.529, -0.104, -1.714], [1.308, -0.883, 3.181], [-1.526, -0.107, 1.003], [0.863, 2.155, -2.502], [-1.122, -2.914, 0.576], [1.655, 2.658, -4.299], [1.46, 3.048, -3.392], [0.45, -0.463, 2.65], [-0.444, 1.72, -0.517], [-1.043, 2.097, 0.302], [0.695, -1.167, -1.847], [0.274, -1.206, 1.335], [-1.55, -3.82, 0.468], [-0.866, -1.421, 3.876], [1.238, -1.267, 0.822], [1.071, 0.78, -2.632], [0.097, 2.616, -1.432], [-0.19, -2.634, 1.554], [-0.795, 0.179, 4.144], [0.175, -3.403, 2.411], [-0.793, -0.522, 3.417], [1.66, 0.404, -3.46], [-2.243, -1.865, -1.132], [-0.075, 3.678, -1.315]]}

Bonds of each atom but hydrogen, with their lengths:
C1: C3 1.523, C4 1.500, H8 1.093, C17 1.536
C3: C1 1.523, N10 1.390, O28 1.203
C4: C1 1.500, C6 1.396, C14 1.391
C6: C4 1.396, H16 1.084, C21 1.385
C9: N12 1.395, C21 1.397, C22 1.394
N10: C3 1.390, H18 1.008, C23 1.380
N12: H2 1.007, C9 1.395, H11 1.006
C13: H5 1.090, H7 1.093, C17 1.521, N26 1.462
C14: C4 1.391, H15 1.082, C22 1.390
C17: C1 1.536, C13 1.521, H20 1.094, C23 1.517
C21: C6 1.385, C9 1.397, H27 1.083
C22: C9 1.394, C14 1.390, H29 1.082
C23: N10 1.380, C17 1.517, O25 1.208
O25: C23 1.208
N26: C13 1.462, H19 1.012, H24 1.010
O28: C3 1.203

Double bonds: C3=O28, C23=O25
Aromatic bonds: C4:C6, C4:C14, C6:C21, C9:C21, C9:C22, C14:C22

SMILES: NC[C@H]1C(=O)NC(=O)[C@@H]1c1ccc(N)cc1

Atoms in the order of the SMILES: N26, C13, C17, C23, O25, N10, C3, O28, C1, C4, C6, C21, C9, N12, C22, C14

{"atoms": ["H", "C", "N", "Br", "O", "N", "H", "H", "C", "C", "H", "O", "H"],
 "positions": [[-1.148, 1.901, -1.404], [0.579, -0.921, 0.958], [-0.02, 0.074, 0.247], [-0.087, 0.625, 3.244], [0.869, -2.011, 0.514], [0.927, -0.612, 2.282], [-0.111, 0.984, 0.664], [-0.218, -1.086, -1.464], [-0.183, -0.053, -1.151], [-0.834, 0.999, -1.914], [1.008, -1.464, 2.819], [0.591, 0.809, -1.975], [-1.372, 0.756, -2.821]]}

Bonds of each atom but hydrogen, with their lengths:
C2: N3 1.362, O5 1.212, N6 1.403
N3: C2 1.362, H7 1.005, C9 1.413
Br4: N6 1.866
O5: C2 1.212
N6: C2 1.403, Br4 1.866, H11 1.010
C9: N3 1.413, H8 1.080, C10 1.454, O12 1.422
C10: H1 1.083, C9 1.454, O12 1.439, H13 1.082
O12: C9 1.422, C10 1.439

Double bond: C2=O5

SMILES: O=C(NBr)N[C@H]1CO1

Atoms in the order of the SMILES: O5, C2, N6, Br4, N3, C9, C10, O12

{"atoms": ["H", "C", "C", "H", "C", "O", "H", "C", "S", "O", "N", "O", "O", "H", "H", "C", "C", "H", "H"],
 "positions": [[1.984, 2.423, -3.155], [-1.616, -2.083, 2.743], [0.023, -0.16, -1.028], [-2.351, -2.42, 2.014], [-0.129, -1.5, 0.645], [0.619, 2.362, -0.373], [-1.675, -1.009, 2.901], [0.693, 2.03, -1.518], [0.026, -2.476, 2.127], [0.386, 0.762, -1.958], [-0.922, -0.996, -1.367], [-1.022, -1.873, -0.287], [1.007, -1.757, 2.961], [1.353, 0.098, 0.789], [0.313, 2.899, -3.415], [0.584, -0.422, 0.253], [1.114, 2.871, -2.679], [1.345, 3.871, -2.332], [-1.732, -2.62, 3.681]]}

Bonds of each atom but hydrogen, with their lengths:
C2: H4 1.089, H7 1.087, S9 1.797, H19 1.087
C3: O10 1.359, N11 1.306, C16 1.423
C5: S9 1.781, O12 1.344, C16 1.351
O6: C8 1.194
C8: O6 1.194, O10 1.377, C17 1.494
S9: C2 1.797, C5 1.781, O13 1.475
O10: C3 1.359, C8 1.377
N11: C3 1.306, O12 1.395
O12: C5 1.344, N11 1.395
O13: S9 1.475
C16: C3 1.423, C5 1.351, H14 1.072
C17: H1 1.088, C8 1.494, H15 1.088, H18 1.083

Double bonds: O6=C8, S9=O13
Aromatic bonds: C3:N11, C3:C16, C5:O12, C5:C16, N11:O12

SMILES: CC(=O)Oc1cc([S@](C)=O)on1

Atoms in the order of the SMILES: C17, C8, O6, O10, C3, C16, C5, S9, C2, O13, O12, N11

{"atoms": ["H", "H", "H", "C", "H", "H", "H", "H", "H", "C", "H", "H", "H", "S", "C", "N", "C", "C", "C"],
 "positions": [[0.424, -2.751, -2.361], [1.202, 0.599, 1.785], [-1.298, -2.798, -0.381], [1.206, 1.043, 0.788], [0.48, 2.919, -0.078], [-1.953, -1.191, -0.758], [0.546, 0.455, -1.205], [0.024, 2.781, 1.63], [-1.434, 0.828, 1.087], [0.211, 2.224, 0.716], [-1.566, 1.557, -0.529], [2.232, 1.212, 0.473], [1.449, -1.442, 1.266], [-0.631, -1.948, -2.542], [-1.061, -1.817, -0.78], [0.717, -1.969, 0.79], [0.273, 0.269, -0.165], [-0.873, 1.233, 0.244], [0.051, -1.201, 0.021]]}

Bonds of each atom but hydrogen, with their lengths:
C4: H2 1.091, C10 1.546, H12 1.086, C17 1.542
C10: C4 1.546, H5 1.089, H8 1.087, C18 1.543
S14: H1 1.338, C15 1.818
C15: H3 1.085, H6 1.090, S14 1.818, C19 1.503
N16: H13 1.020, C19 1.275
C17: C4 1.542, H7 1.091, C18 1.552, C19 1.498
C18: H9 1.091, C10 1.543, H11 1.088, C17 1.552
C19: C15 1.503, N16 1.275, C17 1.498

Double bond: N16=C19

SMILES: N=C(CS)C1CCC1

Atoms in the order of the SMILES: N16, C19, C15, S14, C17, C4, C10, C18

{"atoms": ["C", "H", "Si", "C", "C", "H", "H", "C", "H", "H", "H", "Br", "O", "H", "H", "H"],
 "positions": [[-1.315, 0.104, 1.374], [0.718, -2.713, 1.121], [1.075, -0.249, -0.27], [-0.202, -0.811, 0.942], [0.45, 1.417, -2.276], [0.173, 1.378, -3.323], [1.406, 1.912, -2.125], [-0.077, -2.049, 1.439], [-0.77, -2.436, 2.178], [-0.921, 1.037, 1.78], [-1.943, 0.376, 0.526], [-0.859, 2.65, -1.46], [0.392, 0.162, -1.728], [1.801, 0.952, 0.202], [-1.938, -0.37, 2.133], [2.01, -1.36, -0.514]]}

Bonds of each atom but hydrogen, with their lengths:
C1: C4 1.504, H10 1.091, H11 1.090, H15 1.090
Si3: C4 1.848, O13 1.662, H14 1.481, H16 1.472
C4: C1 1.504, Si3 1.848, C8 1.340
C5: H6 1.084, H7 1.087, Br12 1.975, O13 1.371
C8: H2 1.084, C4 1.340, H9 1.084
Br12: C5 1.975
O13: Si3 1.662, C5 1.371

Double bond: C4=C8

SMILES: C=C(C)[SiH2]OCBr

Atoms in the order of the SMILES: C8, C4, C1, Si3, O13, C5, Br12

{"atoms": ["H", "C", "H", "C", "O", "H", "H", "C", "S", "H", "H", "C", "C", "C", "C", "H", "N", "H", "H", "C", "O", "H", "H", "C"],
 "positions": [[-2.756, -0.089, -1.518], [-1.487, 1.63, -0.942], [-0.794, -1.294, -1.062], [2.164, -0.641, 1.441], [-4.388, 0.295, 0.111], [0.6, 2.198, -0.566], [-1.773, 2.34, -0.17], [-1.094, -0.685, -0.207], [2.139, -1.255, -1.034], [-1.777, 2.041, -1.905], [4.271, -2.335, -0.554], [1.392, -0.491, 0.323], [3.36, -1.375, 1.204], [-2.19, 0.281, -0.67], [0.079, 0.211, 0.211], [1.88, -0.236, 2.4], [-3.216, 0.457, 0.41], [4.097, -1.596, 1.96], [0.391, 0.949, -1.79], [0.01, 1.326, -0.838], [-2.811, 0.759, 1.523], [-0.148, 0.638, 1.189], [-1.429, -1.355, 0.582], [3.476, -1.772, -0.096]]}

Bonds of each atom but hydrogen, with their lengths:
C2: H7 1.087, H10 1.086, C14 1.545, C20 1.531
C4: C12 1.367, C13 1.423, H16 1.079
O5: N17 1.220
C8: H3 1.092, C14 1.533, C15 1.534, H23 1.088
S9: C12 1.727, C24 1.713
C12: C4 1.367, S9 1.727, C15 1.493
C13: C4 1.423, H18 1.079, C24 1.364
C14: H1 1.085, C2 1.545, C8 1.533, N17 1.500
C15: C8 1.534, C12 1.493, C20 1.532, H22 1.091
N17: O5 1.220, C14 1.500, O21 1.222
C20: C2 1.531, H6 1.087, C15 1.532, H19 1.093
O21: N17 1.222
C24: S9 1.713, H11 1.076, C13 1.364

Double bond: N17=O21
Aromatic bonds: C4:C12, C4:C13, S9:C12, S9:C24, C13:C24

SMILES: O=[N+]([O-])[C@H]1CC[C@H](c2cccs2)C1

Atoms in the order of the SMILES: O21, N17, O5, C14, C2, C20, C15, C12, C4, C13, C24, S9, C8

{"atoms": ["C", "H", "H", "H", "C", "H", "H", "O", "C", "H", "C", "H", "H", "H", "H", "C", "C", "C", "H", "C", "C", "H", "H", "H"],
 "positions": [[1.603, -1.201, 0.508], [2.231, -1.003, 1.374], [0.25, -1.158, -1.8], [-2.391, 0.728, -0.894], [-0.817, -0.159, 0.487], [3.096, -0.448, -0.921], [-3.309, 0.162, 1.368], [2.157, 1.186, -2.708], [0.987, -0.451, -1.411], [-1.223, -1.149, 0.258], [-2.485, 0.875, 1.372], [-1.268, 1.88, -0.143], [2.544, -2.077, -1.359], [-2.825, 1.809, 1.812], [-0.513, 0.998, 2.312], [-1.794, 0.933, -0.008], [1.108, 0.711, -2.341], [0.622, -0.091, 0.067], [1.036, 0.892, 0.309], [-1.197, 0.236, 1.935], [2.257, -1.14, -0.889], [0.152, 1.164, -2.662], [1.07, -2.14, 0.66], [-1.292, -0.555, 2.675]]}

Bonds of each atom but hydrogen, with their lengths:
C1: H2 1.088, C18 1.546, C21 1.544, H23 1.090
C5: H10 1.094, C16 1.547, C18 1.501, C20 1.548
O8: C17 1.209
C9: H3 1.093, C17 1.493, C18 1.564, C21 1.536
C11: H7 1.090, H14 1.087, C16 1.544, C20 1.544
C16: H4 1.088, C5 1.547, C11 1.544, H12 1.092
C17: O8 1.209, C9 1.493, H22 1.106
C18: C1 1.546, C5 1.501, C9 1.564, H19 1.094
C20: C5 1.548, C11 1.544, H15 1.091, H24 1.087
C21: C1 1.544, H6 1.088, C9 1.536, H13 1.087

Double bond: O8=C17

SMILES: O=C[C@H]1CC[C@@H]1C1CCC1

Atoms in the order of the SMILES: O8, C17, C9, C21, C1, C18, C5, C16, C11, C20

{"atoms": ["O", "H", "H", "H", "C", "H", "C", "Br", "C", "H", "C", "O", "C", "H", "H", "C"],
 "positions": [[0.326, 2.385, -0.08], [-1.309, 0.763, 0.909], [1.797, -0.226, -0.999], [-1.591, -2.579, -0.893], [0.373, 1.192, -0.266], [0.056, -1.906, 0.771], [1.154, 0.567, -1.383], [-2.584, -0.357, -1.518], [0.44, 0.36, 2.023], [0.556, 1.387, 2.403], [-0.353, 0.263, 0.727], [0.927, -0.586, 2.586], [-1.447, -1.551, -0.605], [0.467, 0.107, -2.094], [1.745, 1.33, -1.88], [-0.556, -1.149, 0.295]]}

Bonds of each atom but hydrogen, with their lengths:
O1: C5 1.208
C5: O1 1.208, C7 1.499, C11 1.541
C7: H3 1.091, C5 1.499, H14 1.090, H15 1.086
Br8: C13 1.885
C9: H10 1.101, C11 1.522, O12 1.204
C11: H2 1.094, C5 1.541, C9 1.522, C16 1.490
O12: C9 1.204
C13: H4 1.077, Br8 1.885, C16 1.329
C16: H6 1.084, C11 1.490, C13 1.329

Double bonds: O1=C5, C9=O12, C13=C16

SMILES: CC(=O)[C@H](C=O)/C=C\Br

Atoms in the order of the SMILES: C7, C5, O1, C11, C9, O12, C16, C13, Br8